## Bond strengths (calculated, isolated molecules, 298.15 K, machine-learned potential, ±0.5 kcal/mol)

### NC(Cc1ccco1)c1ccncc1

bond	radicals formed	bond dissociation enthalpy (kcal/mol)
C-H	NC(Cc1[c]cco1)c1ccncc1 + [H] (hydrogen atom)	120.1
C-H	NC(Cc1c[c]co1)c1ccncc1 + [H] (hydrogen atom)	119.9
C-H	NC(Cc1cc[c]o1)c1ccncc1 + [H] (hydrogen atom)	119.8
C-C	[CH2]C(N)c1ccncc1 + [c]1ccco1	114.3
C-H	NC(Cc1ccco1)c1[c]cncc1 + [H] (hydrogen atom)	113.9
C-H	NC(Cc1ccco1)c1c[c]ncc1 + [H] (hydrogen atom)	107.2
N-H	[NH]C(Cc1ccco1)c1ccncc1 + [H] (hydrogen atom)	101.8
C-C	N[CH]Cc1ccco1 + [c]1ccncc1	96.8
C-H	NC([CH]c1ccco1)c1ccncc1 + [H] (hydrogen atom)	87.1
C-H	N[C](Cc1ccco1)c1ccncc1 + [H] (hydrogen atom)	81.1
C-N	[NH2] (amino radical) + [CH](Cc1ccco1)c1ccncc1	77.4
C-C	N[CH]c1ccncc1 + [CH2]c1ccco1	56.6

### NC(=O)C1NC1Br

bond	radicals formed	bond dissociation enthalpy (kcal/mol)
N-H	[NH]C(=O)C1NC1Br + [H] (hydrogen atom)	114.7
C-H	NC(=O)[C]1NC1Br + [H] (hydrogen atom)	103.0
C-H	NC(=O)C1N[C]1Br + [H] (hydrogen atom)	103.0
C-N	[NH2] (amino radical) + O=[C]C1NC1Br	102.4
N-H	NC(=O)C1[N]C1Br + [H] (hydrogen atom)	98.7
C-C	N[C]=O + BrC1[CH]N1	95.8
C-Br	NC(=O)C1[CH]N1 + [Br] (bromine atom)	75.1

### O=C1OCCC1[N+](=O)[O-]

bond	radicals formed	bond dissociation enthalpy (kcal/mol)
C-H	O=C1OC[CH]C1[N+](=O)[O-] + [H] (hydrogen atom)	99.4
C-H	O=C1O[CH]CC1[N+](=O)[O-] + [H] (hydrogen atom)	98.4
C-H	O=C1OCC[C]1[N+](=O)[O-] + [H] (hydrogen atom)	97.0
C-N	O=C1[CH]CCO1 + O=[N+][O-]	50.9

### C#Cc1ccccc1C(C)C

bond	radicals formed	bond dissociation enthalpy (kcal/mol)
C-C	[C]#C + CC(C)c1[c]cccc1	139.1
C-H	[C]#Cc1ccccc1C(C)C + [H] (hydrogen atom)	129.8
C-H	C#Cc1[c]cccc1C(C)C + [H] (hydrogen atom)	113.6
C-H	C#Cc1c[c]ccc1C(C)C + [H] (hydrogen atom)	113.1
C-H	C#Cc1cc[c]cc1C(C)C + [H] (hydrogen atom)	112.6
C-H	C#Cc1ccc[c]c1C(C)C + [H] (hydrogen atom)	112.0
C-C	C#Cc1[c]cccc1 + C[CH]C (isopropyl radical)	102.1
C-H	C#Cc1ccccc1C([CH2])C + [H] (hydrogen atom)	101.1
C-H	C#Cc1ccccc1[C](C)C + [H] (hydrogen atom)	96.6
C-C	C#Cc1ccccc1[CH]C + [CH3] (methyl radical)	75.7